**Hydrolysis of the C(=O)-N bond with O by substituent (calculated, isolated molecules, 298.15 K, from a machine-learned potential, ±0.6 kcal/mol)**

substituent: molecule; product; reaction enthalpy (kcal/mol)
- methyl: CCC(=O)NCS; CCC(=O)O + NCS; 4.7
- H: CC(=O)NCS; CC(=O)O + NCS; 4.9
- ethyl: CCCC(=O)NCS; CCCC(=O)O + NCS; 5.2
- isopropyl: CC(C)CC(=O)NCS; CC(C)CC(=O)O + NCS; 5.3
- hydroxymethyl: O=C(CCO)NCS; NCS + O=C(O)CCO; 5.6
- tert-butyl: CC(C)(C)CC(=O)NCS; CC(C)(C)CC(=O)O + NCS; 5.8
- hydroxy: O=C(CO)NCS; NCS + O=C(O)CO; 5.9
- vinyl: C=CCC(=O)NCS; C=CCC(=O)O + NCS; 6.2
- aminomethyl: NCCC(=O)NCS; NCCC(=O)O + NCS; 6.5
- phosphonooxy: O=C(COP(=O)(O)O)NCS; NCS + O=C(O)COP(=O)(O)O; 6.6
- dihydroxyboryl: O=C(CB(O)O)NCS; NCS + O=C(O)CB(O)O; 6.6
- amino: NCC(=O)NCS; NCC(=O)O + NCS; 6.9
- dimethoxyphosphoryl: COP(=O)(CC(=O)NCS)OC; COP(=O)(CC(=O)O)OC + NCS; 7.1
- phenyl: O=C(Cc1ccccc1)NCS; NCS + O=C(O)Cc1ccccc1; 7.4
- dimethylamino: CN(C)CC(=O)NCS; CN(C)CC(=O)O + NCS; 8.2
- carboxy: O=C(O)CC(=O)NCS; NCS + O=C(O)CC(=O)O; 8.4
- ethynyl: C#CCC(=O)NCS; C#CCC(=O)O + NCS; 8.5
- methylsulfonyl: CS(=O)(=O)CC(=O)NCS; CS(=O)(=O)CC(=O)O + NCS; 8.7
- chloro: O=C(CCl)NCS; NCS + O=C(O)CCl; 9.0
- fluoro: O=C(CF)NCS; NCS + O=C(O)CF; 9.2